Calculated isomers of C18H31NO2S2 (gas phase, 298.15 K, ±1.4 kJ/mol)

isomer: relative enthalpy (kJ/mol)
CS[C@@H]1[C@@H](NC(=O)[C@H]2CCS[C@@H]3CCCC[C@@H]3CC2)CO[C@@H]1C: 17.3
CS[C@@H]1[C@@H](NC(=O)[C@@H]2CCS[C@H]3CCCC[C@@H]3CC2)CO[C@@H]1C: 7.7
CS[C@@H]1[C@@H](NC(=O)[C@@H]2CCS[C@H]3CCCC[C@H]3CC2)CO[C@@H]1C: 0.4
CS[C@@H]1[C@@H](NC(=O)[C@@H]2CCS[C@H]3CCCC[C@H]3CC2)CO[C@H]1C: 0.0